Calculated conformers of O=[N+]([O-])c1ccc(C[C@@H](Cl)[N+](=O)[O-])cc1 (isolated molecules, atoms numbered as in the SMILES, hydrogens last, ±0.1 kcal/mol)

conformer  shape                                                                       relative energy (kcal/mol)
1          O1-N2-C4-C5 -180°; C6-C7-C8-C9 95°; C7-C8-C9-Cl10 180°; C8-C9-N11-O12 125°  0.00
2          O1-N2-C4-C5 -1°; C6-C7-C8-C9 -86°; C7-C8-C9-Cl10 -63°; C8-C9-N11-O12 68°    0.55
3          O1-N2-C4-C5 -180°; C6-C7-C8-C9 80°; C7-C8-C9-Cl10 66°; C8-C9-N11-O12 97°    0.76